# Computed conformers of O=C(CCCl)O/N=C\c1ccc(Cl)cc1 (gas phase, atoms numbered as in the SMILES, hydrogens last, machine-learned potential, ±0.1 kcal/mol)

conformer: shape | relative energy (kcal/mol)
1: O1-C2-C3-C4 1°; C2-C3-C4-Cl5 179°; O1-C2-O6-N7 179°; C2-O6-N7-C8 179°; N7-C8-C9-C10 1° | 0.00
2: O1-C2-C3-C4 -12°; C2-C3-C4-Cl5 -74°; O1-C2-O6-N7 -175°; C2-O6-N7-C8 -177°; N7-C8-C9-C10 178° | 0.80
3: O1-C2-C3-C4 -59°; C2-C3-C4-Cl5 -66°; O1-C2-O6-N7 -7°; C2-O6-N7-C8 161°; N7-C8-C9-C10 158° | 1.16
4: O1-C2-C3-C4 -4°; C2-C3-C4-Cl5 179°; O1-C2-O6-N7 -3°; C2-O6-N7-C8 172°; N7-C8-C9-C10 -172° | 1.22
5: O1-C2-C3-C4 145°; C2-C3-C4-Cl5 -62°; O1-C2-O6-N7 7°; C2-O6-N7-C8 -170°; N7-C8-C9-C10 35° | 1.30